**Proton affinities (calculated, gas phase, 298.15 K, ±0.7 kcal/mol)**

Cc1cc(O)c([N+](=O)[O-])c(C=NO)c1:

ion formed: atom, proton affinity (kcal/mol)
Cc1cc(O)c([N+](=O)[O-])c(C=[NH+]O)c1: N, 207.3

Cc1cc(O)c[nH]1:

Cc1cc([OH2+])c[nH]1: O, 186.0

Cc1cc(O)cc(OC23CCCCC2CCSC3)c1:

Cc1cc(O)cc(OC23CCCCC2CC[SH+]C3)c1: S, 210.7
Cc1cc(O)cc([OH+]C23CCCCC2CCSC3)c1: O, 206.2
Cc1cc([OH2+])cc(OC23CCCCC2CCSC3)c1: O, 183.3

Cc1cc(OC(C)S(N)(=O)=O)n[nH]1:

Cc1cc(OC(C)S(N)(=O)=O)[nH+][nH]1: N, 224.0
Cc1cc([OH+]C(C)S(N)(=O)=O)n[nH]1: O, 191.4

Cc1cc(OC(F)(F)F)c(S(C)(=O)=O)c(Oc2ccsn2)n1:

Cc1cc(OC(F)(F)F)c(S(C)(=O)=O)c(Oc2ccsn2)[nH+]1: N, 224.3
Cc1cc(OC(F)(F)F)c(S(C)(=O)=O)c(Oc2ccs[nH+]2)n1: N, 219.7

Cc1cc(OCC(F)(F)F)c(C(F)(F)F)s1:

Cc1cc([OH+]CC(F)(F)F)c(C(F)(F)F)s1: O, 176.9

Cc1cc(OCO)cc(OC(F)(F)F)c1C(=O)CF:

Cc1cc(OCO)cc(OC(F)(F)F)c1C(=[OH+])CF: O, 212.0
Cc1cc([OH+]CO)cc(OC(F)(F)F)c1C(=O)CF: O, 181.2

Cc1cc(Oc2cncnc2CC(O)O)ccc1C(=O)O:

Cc1cc(Oc2cnc[nH+]c2CC(O)O)ccc1C(=O)O: N, 224.4
Cc1cc(Oc2c[nH+]cnc2CC(O)O)ccc1C(=O)O: N, 217.5
Cc1cc(Oc2cncnc2CC(O)O)ccc1C(O)=[OH+]: O, 203.8

Cc1cc(P(C)CC(C)C)cnn1:

Cc1cc(P(C)CC(C)C)cn[nH+]1: N, 231.8
Cc1cc(P(C)CC(C)C)c[nH+]n1: N, 229.3
Cc1cc([PH+](C)CC(C)C)cnn1: P, 222.9

Cc1cc(S(=O)(=O)Nc2nc(F)cnc2C)ncn1:

Cc1cc(S(=O)(=O)Nc2nc(F)cnc2C)[nH+]cn1: N, 219.4
Cc1cc(S(=O)(=O)Nc2[nH+]c(F)cnc2C)ncn1: N, 215.9
Cc1cc(S(=O)(=O)Nc2nc(F)cnc2C)nc[nH+]1: N, 213.5
Cc1cc(S(=O)(=O)Nc2nc(F)c[nH+]c2C)ncn1: N, 211.6

Cc1cc(S(C)(=O)=O)ccc1CCn1nnnc1NN:

Cc1cc(S(C)(=O)=O)ccc1CCn1nnnc1N[NH3+]: N, 225.9
Cc1cc(S(C)(=O)=O)ccc1CCn1n[nH+]nc1NN: N, 224.0
Cc1cc(S(C)(=O)=O)ccc1CCn1nn[nH+]c1NN: N, 219.7
Cc1cc(S(C)(=O)=O)ccc1CCn1nnnc1[NH2+]N: N, 207.4
Cc1cc(S(C)(=O)=[OH+])ccc1CCn1nnnc1NN: O, 207.0
Cc1cc(S(C)(=O)=O)ccc1CCn1[nH+]nnc1NN: N, 206.8

Cc1cc(S)c(S(=O)(=O)NC2([Si](C)(C)C)CC2)cn1:

Cc1cc(S)c(S(=O)(=O)NC2([Si](C)(C)C)CC2)c[nH+]1: N, 226.2
Cc1cc(S)c(S(=O)(=[OH+])NC2([Si](C)(C)C)CC2)cn1: O, 199.2
Cc1cc([SH2+])c(S(=O)(=O)NC2([Si](C)(C)C)CC2)cn1: S, 189.6